## Acidities, computed (gas phase, 298.15 K, ±0.4 kcal/mol)

### OCC(O)CC(F)F

{"ion_formed": "[O-]C(CO)CC(F)F", "atom": "O", "deprotonation_enthalpy_kcal_per_mol": 353.3}
{"ion_formed": "[O-]CC(O)CC(F)F", "atom": "O", "deprotonation_enthalpy_kcal_per_mol": 355.7}

### OCC(S)CS

{"ion_formed": "OCC([S-])CS", "atom": "S", "deprotonation_enthalpy_kcal_per_mol": 337.1}
{"ion_formed": "OCC(S)C[S-]", "atom": "S", "deprotonation_enthalpy_kcal_per_mol": 337.6}